Enthalpies of isomers, computed (isolated molecules, 298.15 K, ±1.3 kJ/mol)

**C15H22FN2O2P**

isomer: relative enthalpy (kJ/mol)
- CC(=O)[C@H]1CCC[C@@H](OCc2ccnc(F)c2)N1P(C)C: 0
- CC(=O)[C@H]1CCC[C@H](OCc2ccnc(F)c2)N1P(C)C: 18

**C9H10N2O2**

- CC(=O)O/N=C/c1ccc(N)cc1: 0
- CC(=O)O/N=C\c1ccc(N)cc1: 6

**C7H5BrN2**

- Brc1ccc2nc[nH]c2c1: 0
- N#CCc1cccnc1Br: 63
- CC#Cc1ccnc(Br)n1: 203
- C#CCc1nccc(Br)n1: 215